**Reaction energies (computed, isolated molecules, 298.15 K, ±1.7 to 4 kJ/mol)**

| reaction | type | heat of reaction (kJ/mol) | ΔG (kJ/mol) |
| --- | --- | --- | --- |
| N=CC1CC=CCC1CF = N=CC=CCF + C=CC=C (1,3-butadiene) | reverse of the Diels-Alder reaction with 1,3-butadiene | 156 | 94 |
| N=CCC(Cl)CF = N=CC=CCF + Cl (hydrogen chloride) | reverse of the addition of hydrogen chloride to the C=C bond | 54 | 9 |
| ClCCc1ccc2ccc(-c3ccccc3)nc2c1 = C=Cc1ccc2ccc(-c3ccccc3)nc2c1 + Cl (hydrogen chloride) | reverse of the addition of hydrogen chloride to the C=C bond | 54 | 9 |
| CCc1ccc2ccc(-c3ccccc3)nc2c1 = C=Cc1ccc2ccc(-c3ccccc3)nc2c1 + [H][H] (hydrogen) | reverse of the hydrogenation of the C=C bond | 119 | 83 |
| CCC(Cl)O[N+](=O)[O-] = CC=CO[N+](=O)[O-] + Cl (hydrogen chloride) | reverse of the addition of hydrogen chloride to the C=C bond | 66 | 20 |
| CC(O)CO[N+](=O)[O-] = CC=CO[N+](=O)[O-] + O (water) | reverse of the addition of water to the C=C bond | 51 | 2 |
| N#CCC1CCC(Cl)C1(O)C#N = N#CCC1CCC(Cl)C1=O + C#N (hydrogen cyanide) | reverse of the addition of hydrogen cyanide to the carbonyl group | 48 | -1 |
| CC#N (acetonitrile) + CC1CCC(Cl)C1=O = N#CCC1CCC(Cl)C1=O + C (methane) | reverse of the exchange of groups with methane | -5 | 1 |
| CC(O)=CCCO + O (water) = CC(O)(O)CCCO | reverse of the loss of water | -59 | -11 |
| CC(O)(O)C(Cl)CCO + Cl (hydrogen chloride) = CC(O)(O)CCCO + ClCl (chlorine) | reverse of the chlorination of a saturated carbon | 126 | 122 |
| CC(C)CCCC(=O)C[N+](=O)[O-] = CC(C)CC=CC(=O)C[N+](=O)[O-] + [H][H] (hydrogen) | reverse of the hydrogenation of the C=C bond | 110 | 75 |
| C=CC(=O)C[N+](=O)[O-] + CCC(C)C = CC(C)CC=CC(=O)C[N+](=O)[O-] + C (methane) | reverse of the exchange of groups with methane | -34 | -24 |
| N#CCNS(=O)(=O)c1cc(Cl)cc(C(F)(F)F)c1 + Cl (hydrogen chloride) = N#CCNS(=O)(=O)c1cccc(C(F)(F)F)c1 + ClCl (chlorine) | reverse of the chlorination of the aromatic ring | 108 | 107 |
| N#CCNS(=O)(=O)c1cc(C(F)(F)F)ccc1Cl + Cl (hydrogen chloride) = N#CCNS(=O)(=O)c1cccc(C(F)(F)F)c1 + ClCl (chlorine) | reverse of the chlorination of the aromatic ring | 112 | 108 |
| C=CCC=C(CCC)[Si](C)(C)C = C=CCC=C(C1CC1)[Si](C)(C)C + [H][H] (hydrogen) | reverse of the opening of the three-membered ring with hydrogen | 152 | 121 |
| C=CCCC(C1CC1)[Si](C)(C)C = C=CCC=C(C1CC1)[Si](C)(C)C + [H][H] (hydrogen) | reverse of the hydrogenation of the C=C bond | 111 | 76 |
| CC(C)(C)O (tert-butanol) + Cl (hydrogen chloride) = CC(C)(C)Cl + O (water) | reverse of the exchange of chlorine for hydroxyl | -21 | -19 |
| C=C(C)C (isobutene) + Cl (hydrogen chloride) = CC(C)(C)Cl | reverse of the loss of hydrogen chloride | -74 | -26 |
| CCc1nc(C(C)C)[nH]c1[N+](=O)[O-] + O (water) = CCc1c[nH]c(C(C)C)n1 + O[N+](=O)[O-] (nitric acid) | reverse of the nitration of the aromatic ring with nitric acid | 130 | 123 |
| CCc1c[nH]c(C(C)CCl)n1 + Cl (hydrogen chloride) = CCc1c[nH]c(C(C)C)n1 + ClCl (chlorine) | reverse of the chlorination of a saturated carbon | 124 | 120 |
| COC(=O)N1CC2C1CCC2[Si](C)(C)C + O (water) = C[Si](C)(C)C1CCC2C1CN2C(=O)O + CO (methanol) | reverse of the esterification with methanol | 16 | 11 |
| CNC(=O)N1CC2C1CCC2[Si](C)(C)C + O (water) = C[Si](C)(C)C1CCC2C1CN2C(=O)O + CN (methylamine) | reverse of the condensation of the acid with methylamine | 18 | 13 |